Reaction enthalpies from bond strengths (computed, isolated molecules, 298.15 K, bond dissociation enthalpies in kJ/mol, ±2 kJ/mol)

NCc1cccnc1 + Br → NBr + Cc1cccnc1; broken N-C in NCc1cccnc1 307.6, Br-H in Br 364.7; formed N-Br in NBr 217.8, C-H in Cc1cccnc1 376.0; ΔH 672.3 - 593.8 = 78.5 kJ/mol